# Geometry (calculated, gas phase, Å, at the energy minimum)

27
C12H14O
C -0.016 -0.197 0.608
H -2.418 0.960 -0.085
O 1.855 -0.845 -0.831
H 0.156 -0.934 1.404
C -3.074 -1.746 -2.004
C -3.244 -0.509 -1.399
H -0.042 -2.545 -0.717
C 1.364 -0.062 -0.058
H -0.913 1.128 2.109
H -3.834 -2.139 -2.665
H 3.714 0.316 1.473
H -1.778 -3.446 -2.214
C -1.098 -0.725 -0.297
H 1.530 1.016 2.538
H 4.008 0.668 -0.229
H 1.865 1.950 -0.333
H 3.989 1.982 0.957
C 2.038 1.205 0.453
H 1.270 2.646 1.917
H -0.612 1.879 0.543
C -0.220 1.165 1.271
C -0.942 -1.976 -0.901
C -1.919 -2.480 -1.749
C -2.262 -0.002 -0.551
C 1.196 1.589 1.668
C 3.528 1.036 0.675
H -4.140 0.067 -1.583

Structure: C[C@@H]1CC[C@@H](c2ccccc2)C1=O